Tautomeric equilibria, calculated (isolated molecules, 298.15 K, ±1.7 kJ/mol):

| tautomer A | tautomer B | ΔH (A to B) (kJ/mol) | ΔG (A to B) (kJ/mol) |
| --- | --- | --- | --- |
| [O-][N+](O)=C1C=NC(Cl)=N1 | O=[N+]([O-])c1c[nH]c(Cl)n1 | -64 | -65 |
| O=[N+]([O-])C1C=NC(Cl)=N1 | O=[N+]([O-])c1c[nH]c(Cl)n1 | -80 | -78 |
| O=[N+]([O-])c1cnc(Cl)[nH]1 | O=[N+]([O-])c1c[nH]c(Cl)n1 | 0 | 0 |
| O=C1N=CC(=[N+]([O-])O)N1 | O=[N+]([O-])c1c[nH]c(O)n1 | -33 | -31 |
| O=C1N=CC([N+](=O)[O-])N1 | O=[N+]([O-])c1c[nH]c(O)n1 | -11 | -9 |
| O=[N+]([O-])c1cnc(O)[nH]1 | O=[N+]([O-])c1c[nH]c(O)n1 | 3 | 2 |
| [O-][N+](O)=C1C=NC(O)=N1 | O=[N+]([O-])c1c[nH]c(O)n1 | -56 | -58 |
| O=[N+]([O-])c1c[nH]c(=S)[nH]1 | O=[N+]([O-])c1c[nH]c(S)n1 | 16 | 12 |
| O=[N+]([O-])C1C=NC(=S)N1 | O=[N+]([O-])c1c[nH]c(S)n1 | -44 | -46 |
| O=[N+]([O-])c1cnc(S)[nH]1 | O=[N+]([O-])c1c[nH]c(S)n1 | 2 | 0 |
| [O-][N+](O)=C1C=NC(S)=N1 | O=[N+]([O-])c1c[nH]c(S)n1 | -56 | -60 |
| O=[N+]([O-])C1=NC(=[N+]([O-])O)C=N1 | O=[N+]([O-])c1c[nH]c([N+](=O)[O-])n1 | -79 | -80 |
| O=[N+]([O-])c1cnc([N+](=O)[O-])[nH]1 | O=[N+]([O-])c1c[nH]c([N+](=O)[O-])n1 | -4 | -4 |
| O=[N+]([O-])C1=NC([N+](=O)[O-])C=N1 | O=[N+]([O-])c1c[nH]c([N+](=O)[O-])n1 | -108 | -105 |
| O=[N+]([O-])c1ncc(-c2ccccc2)[nH]1 | O=[N+]([O-])c1nc(-c2ccccc2)c[nH]1 | -3 | -3 |
| O=[N+]([O-])c1ncc(Br)[nH]1 | O=[N+]([O-])c1nc(Br)c[nH]1 | -4 | -4 |